Conformers, computed (gas phase, atoms numbered as in the SMILES, hydrogens last, from a machine-learned potential, ±0.4 kJ/mol):

**C#Cc1cc2cc(CCl)ccc2cc1Cn1cncn1**

conformer	shape	energy above the lowest (kJ/mol)
1	C6-C7-C8-Cl9 106°; C13-C14-C15-N16 -6°; C14-C15-N16-C17 -90°	0.00
2	C6-C7-C8-Cl9 112°; C13-C14-C15-N16 -88°; C14-C15-N16-C17 -96°	0.14
3	C6-C7-C8-Cl9 111°; C13-C14-C15-N16 -94°; C14-C15-N16-C17 -104°	0.23
4	C6-C7-C8-Cl9 -111°; C13-C14-C15-N16 -88°; C14-C15-N16-C17 -94°	0.54
5	C6-C7-C8-Cl9 -107°; C13-C14-C15-N16 -110°; C14-C15-N16-C17 27°	2.50

**C#Cc1cc2cc(F)c(CC)cc2c2c(C(C)C)c(C)nnc12**

conformer	shape	energy above the lowest (kJ/mol)
1	C7-C9-C10-C11 -80°; C14-C15-C16-C17 -125°	0.00
2	C7-C9-C10-C11 -75°; C14-C15-C16-C17 -107°	0.23
3	C7-C9-C10-C11 -179°; C14-C15-C16-C17 -119°	3.25
4	C7-C9-C10-C11 -179°; C14-C15-C16-C17 36°	9.96

**C#Cc1cc2ccc(Br)cc2c(NS(=O)(=O)c2ccn(CC)n2)n1**

conformer	shape	energy above the lowest (kJ/mol)
1	C11-C12-N13-S14 79°; C12-N13-S14-O15 164°; N13-S14-C17-C18 96°; C19-N20-C21-C22 -110°	0.00
2	C11-C12-N13-S14 -81°; C12-N13-S14-O15 59°; N13-S14-C17-C18 103°; C19-N20-C21-C22 110°	3.81
3	C11-C12-N13-S14 81°; C12-N13-S14-O15 165°; N13-S14-C17-C18 -101°; C19-N20-C21-C22 -41°	7.52
4	C11-C12-N13-S14 -84°; C12-N13-S14-O15 -149°; N13-S14-C17-C18 -119°; C19-N20-C21-C22 -105°	11.14
5	C11-C12-N13-S14 -86°; C12-N13-S14-O15 -152°; N13-S14-C17-C18 76°; C19-N20-C21-C22 106°	13.00

**C#Cc1cc2ccc3cccnc3c2cc1/C=C/c1ccon1**

conformer	shape	energy above the lowest (kJ/mol)
1	C15-C16-C17-C18 15°; C17-C18-C19-C20 0°	0.00
2	C15-C16-C17-C18 -164°; C17-C18-C19-C20 1°	6.44
3	C15-C16-C17-C18 -21°; C17-C18-C19-C20 167°	6.92
4	C15-C16-C17-C18 -166°; C17-C18-C19-C20 -173°	12.38

**C#Cc1cc2nc[nH]c2cc1[C@](N)(NCN)[C@H](C=C)CC(F)(F)F**

conformer	shape	energy above the lowest (kJ/mol)
1	C10-C11-C12-N13 -5°; C11-C12-N13-H30 -165°; C11-C12-N14-C15 49°; C12-N14-C15-N16 171°; N14-C15-N16-H35 -51°	0.00
2	C10-C11-C12-N13 24°; C11-C12-N13-H30 -170°; C11-C12-N14-C15 -54°; C12-N14-C15-N16 89°; N14-C15-N16-H35 -81°	19.79
3	C10-C11-C12-N13 126°; C11-C12-N13-H30 174°; C11-C12-N14-C15 68°; C12-N14-C15-N16 -150°; N14-C15-N16-H35 176°	21.43
4	C10-C11-C12-N13 -22°; C11-C12-N13-H30 -72°; C11-C12-N14-C15 -179°; C12-N14-C15-N16 -179°; N14-C15-N16-H35 -178°	21.80
5	C10-C11-C12-N13 126°; C11-C12-N13-H30 -49°; C11-C12-N14-C15 72°; C12-N14-C15-N16 -161°; N14-C15-N16-H35 -66°	29.57

**C#Cc1cc2nc[nH]c2cc1[C@](N)(NCN)[C@@H](C=C)CC(F)(F)F**

conformer	shape	energy above the lowest (kJ/mol)
1	C10-C11-C12-N13 -33°; C11-C12-N13-H30 -164°; C11-C12-N14-C15 59°; C12-N14-C15-N16 -174°; N14-C15-N16-H35 68°	0.00
2	C10-C11-C12-N13 -27°; C11-C12-N13-H30 83°; C11-C12-N14-C15 54°; C12-N14-C15-N16 -179°; N14-C15-N16-H35 68°	11.03
3	C10-C11-C12-N13 125°; C11-C12-N13-H30 60°; C11-C12-N14-C15 69°; C12-N14-C15-N16 -155°; N14-C15-N16-H35 -67°	14.63
4	C10-C11-C12-N13 -32°; C11-C12-N13-H30 -40°; C11-C12-N14-C15 64°; C12-N14-C15-N16 179°; N14-C15-N16-H35 -68°	17.02
5	C10-C11-C12-N13 -24°; C11-C12-N13-H30 170°; C11-C12-N14-C15 173°; C12-N14-C15-N16 -179°; N14-C15-N16-H35 69°	18.00